Torsional energies (calculated, gas phase, the rest relaxed at each angle, atoms numbered as in the SMILES, hydrogens last, from a machine-learned potential, ±0.4 kJ/mol)

N=C/C=C/CCl

N1-C2-C3-C4 angle (degrees): energy (kJ/mol)
- -120: 19
- -60: 15
- 0: 13
- 60: 15
- 120: 19
- 180: 0

C=C(C)[C@@H](C)O

C1-C2-C4-C5 angle (degrees): energy (kJ/mol)
- -120: 0
- -60: 9
- 0: 0
- 60: 11
- 120: 3
- 180: 14

C/N=C(/CBr)OC

N2-C3-C4-Br5 angle (degrees): energy (kJ/mol)
- -120: 2
- -60: 17
- 0: 17
- 60: 17
- 120: 2
- 180: 26